Bonds broken and formed, calculated (gas phase, 298.15 K, bond dissociation enthalpies in kJ/mol, machine-learned potential, ±1.8 kJ/mol)

OC(O)CCF + N → NCCF + OCO: ΔH 63 kJ/mol
  broken: C-C in OC(O)CCF 389, N-H in N 449
  formed: C-N in NCCF 364, C-H in OCO 411